Computed geometry and vibrations (gas phase, Å, at the energy minimum)

**CC(=O)N[C@H]1C[C@H](C(C)C)OC1=O, C9H15NO3**

Vibrational wavenumbers, cm⁻¹: 33, 47, 58, 71, 83, 106, 160, 207, 231, 244, 253, 306, 353, 368, 431, 435, 444, 492, 550, 581, 638, 685, 708, 760, 824, 851, 923, 935, 950, 976, 995, 1018, 1025, 1046, 1061, 1065, 1146, 1157, 1195, 1199, 1216, 1238, 1270, 1293, 1319, 1334, 1345, 1373, 1400, 1408, 1413, 1417, 1428, 1481, 1493, 1494, 1500, 1504, 1515, 1522, 1541, 1745, 1838, 3018, 3029, 3034, 3037, 3060, 3071, 3084, 3106, 3111, 3126, 3140, 3143, 3154, 3167, 3608
Zero-point energy: 626 kJ/mol
Entropy at 298.15 K (vibrations below 60 cm^-1 counted as 60): 496.9 J/(mol K)
Rotational constants (GHz): 1.405, 0.467, 0.373

28
CC(=O)N[C@H]1C[C@H](C(C)C)OC1=O C9H15NO3
H -2.57 -4.22 1.49
H -0.57 -2.95 -0.69
H -1.10 -4.73 0.63
O -1.39 -1.82 2.13
C -0.38 -0.92 -0.23
N -0.56 -2.31 0.09
H 0.13 3.88 0.91
O 0.86 0.27 -1.81
H 2.16 1.13 -0.51
H 1.62 3.35 -1.69
H -1.33 -0.38 -0.11
O -0.23 -1.53 -2.58
C -1.16 -2.66 1.27
H 0.43 2.36 1.75
H 1.56 -0.86 0.65
C 0.05 -0.80 -1.68
H 0.30 2.57 -2.56
C 0.30 2.19 -0.42
H -1.07 -4.46 2.38
C 1.10 0.90 -0.52
H -0.02 4.00 -1.57
C -1.49 -4.12 1.44
C 0.56 3.08 -1.64
H 1.74 3.16 0.88
H 0.41 0.21 1.45
C 0.67 2.93 0.86
C 0.73 -0.18 0.50
H -0.76 1.94 -0.39

**CC(C)(C)CC(C)(C)[C@]12CCCC[C@H]1CC2, C16H30**

Vibrational wavenumbers, cm⁻¹: 52, 63, 91, 124, 164, 192, 193, 220, 238, 243, 268, 282, 290, 306, 313, 331, 340, 360, 372, 374, 392, 394, 429, 448, 466, 467, 484, 524, 612, 634, 680, 749, 783, 803, 812, 856, 880, 884, 894, 918, 938, 948, 949, 954, 959, 961, 974, 975, 1004, 1014, 1033, 1050, 1054, 1066, 1077, 1081, 1115, 1144, 1156, 1164, 1191, 1204, 1213, 1243, 1252, 1257, 1265, 1269, 1276, 1284, 1289, 1309, 1336, 1359, 1361, 1374, 1381, 1384, 1392, 1398, 1400, 1403, 1405, 1424, 1430, 1473, 1482, 1486, 1486, 1489, 1491, 1493, 1496, 1497, 1503, 1509, 1510, 1515, 1517, 1524, 1526, 1533, 3008, 3014, 3019, 3021, 3024, 3026, 3031, 3040, 3040, 3046, 3054, 3060, 3061, 3067, 3073, 3078, 3080, 3091, 3091, 3095, 3097, 3102, 3108, 3109, 3115, 3118, 3124, 3131, 3138, 3142
Zero-point energy: 1133 kJ/mol
Entropy at 298.15 K (vibrations below 60 cm^-1 counted as 60): 532.7 J/(mol K)
Rotational constants (GHz): 0.809, 0.383, 0.335

46
CC(C)(C)CC(C)(C)[C@]12CCCC[C@H]1CC2 C16H30
C -2.23 -1.01 2.52
C 0.54 -0.48 -1.26
H 0.72 0.59 -4.19
H -2.88 1.65 2.78
H -2.93 -1.26 1.73
H -0.23 1.40 -2.09
C 0.74 0.92 -1.95
H 0.08 0.96 0.83
H 0.89 -2.05 -2.86
H 2.49 -1.37 -1.47
C -0.68 -0.68 -0.32
H 1.71 -1.78 0.03
C 1.11 0.17 -3.26
C -1.95 -0.07 -0.93
C 1.72 1.92 -1.37
H 0.45 -0.62 1.49
H 3.68 -0.35 0.34
H -1.21 0.83 4.25
H -1.74 2.28 1.59
H 3.58 0.90 -1.80
C 3.03 1.27 -0.93
C 1.89 -0.96 -0.66
H 0.09 -0.24 3.71
H 1.27 2.41 -0.51
H -1.85 -2.41 0.33
H -1.92 1.01 -0.95
H 3.67 2.01 -0.45
H -2.11 -0.43 -1.95
H -2.81 -0.81 3.43
C -0.36 -0.02 1.04
H 2.18 0.03 -3.36
C -0.56 0.59 3.41
H -0.96 -2.66 -1.17
C -2.32 1.40 1.88
C 2.75 0.11 0.02
C -1.39 0.22 2.17
H -3.03 1.19 1.09
H 1.91 2.70 -2.11
H 2.26 0.50 0.92
H -0.12 -2.68 0.38
H -0.62 -1.14 -3.03
C 0.41 -1.08 -2.69
H -1.60 -1.88 2.71
C -0.91 -2.19 -0.18
H 0.08 1.45 3.20
H -2.82 -0.37 -0.35

**CC(C)(C)CC(C)(C)[C@]12CCCC[C@@H]1CC2, C16H30**

Vibrational wavenumbers, cm⁻¹: 61, 68, 118, 137, 175, 200, 224, 229, 236, 257, 276, 300, 313, 316, 317, 348, 353, 365, 370, 385, 400, 412, 425, 434, 463, 479, 505, 528, 590, 658, 673, 744, 771, 789, 822, 831, 850, 874, 889, 929, 933, 936, 950, 955, 957, 962, 969, 989, 1002, 1017, 1037, 1042, 1052, 1063, 1082, 1110, 1124, 1158, 1160, 1179, 1196, 1207, 1214, 1226, 1238, 1251, 1258, 1270, 1273, 1284, 1287, 1306, 1328, 1350, 1363, 1365, 1373, 1378, 1385, 1398, 1401, 1406, 1423, 1431, 1453, 1478, 1482, 1485, 1489, 1492, 1493, 1495, 1502, 1505, 1511, 1514, 1518, 1520, 1524, 1530, 1536, 1539, 2995, 3019, 3022, 3026, 3029, 3031, 3037, 3041, 3043, 3057, 3058, 3060, 3063, 3067, 3078, 3080, 3090, 3091, 3094, 3100, 3102, 3116, 3117, 3119, 3126, 3127, 3134, 3142, 3144, 3158
Zero-point energy: 1135 kJ/mol
Entropy at 298.15 K (vibrations below 60 cm^-1 counted as 60): 523.9 J/(mol K)
Rotational constants (GHz): 0.896, 0.356, 0.328

46
CC(C)(C)CC(C)(C)[C@]12CCCC[C@@H]1CC2 C16H30
H -1.76 0.29 0.93
C -1.27 -0.65 0.72
H 2.13 -1.83 2.49
H -0.87 0.38 3.06
C 1.37 0.28 -2.07
H 0.40 -1.86 2.83
H -0.01 1.89 2.77
H 2.26 0.02 -1.51
H -0.81 1.90 0.02
H 3.39 0.36 2.39
C 1.32 -1.29 2.98
H 1.55 1.21 -2.61
H -2.04 2.16 -2.69
H -0.08 -2.48 -0.88
H -0.13 2.51 -1.47
H -3.76 0.53 -2.43
H -3.18 0.01 -0.87
C 2.53 0.85 2.83
H 2.52 1.89 2.49
C 0.09 0.88 3.16
C -2.01 -0.77 -2.54
H -1.93 -1.26 0.11
H 2.66 0.86 3.92
H 0.61 -2.48 0.73
C -2.85 0.35 -1.85
H 1.06 1.31 0.70
C 0.77 -0.80 -3.01
H -2.78 2.37 -1.13
H -0.67 0.66 -3.23
C 0.09 -0.51 0.03
H 2.12 -0.06 0.54
C 0.00 0.35 -1.29
C 1.23 0.14 2.45
H -2.08 -1.70 -1.98
H 1.53 -1.28 4.05
C -2.13 1.71 -1.70
H 0.97 -1.81 -2.67
H 1.59 -1.97 -0.63
H 0.31 0.96 4.23
C 0.58 -1.94 -0.21
H -1.15 -1.18 1.67
C -0.72 1.69 -1.04
H -2.38 -0.97 -3.54
H 1.01 -0.73 -4.07
C -0.60 -0.23 -2.59
C 1.14 0.24 0.91